**Enthalpies of homolysis of O=[N+]([O-])c1cccc(OCc2ccccc2)c1 (calculated, isolated molecules, 298.15 K, from a machine-learned potential, ±0.03 eV)**

{"bond": "C-O", "radicals_formed": "[O]c1cccc([N+](=O)[O-])c1 + benzyl radical, [CH2]c1ccccc1", "enthalpy_of_homolysis_ev": 2.505}
{"bond": "C-N", "radicals_formed": "O=[N+][O-] + [c]1cccc(OCc2ccccc2)c1", "enthalpy_of_homolysis_ev": 3.208}
{"bond": "C-H", "radicals_formed": "O=[N+]([O-])c1cccc(O[CH]c2ccccc2)c1 + hydrogen atom, [H]", "enthalpy_of_homolysis_ev": 3.727}
{"bond": "C-C", "radicals_formed": "[CH2]Oc1cccc([N+](=O)[O-])c1 + phenyl radical, [c]1ccccc1", "enthalpy_of_homolysis_ev": 4.396}
{"bond": "C-O", "radicals_formed": "O=[N+]([O-])c1c[c]ccc1 + [O]Cc1ccccc1", "enthalpy_of_homolysis_ev": 4.478}
{"bond": "C-H", "radicals_formed": "O=[N+]([O-])c1cccc(OCc2c[c]ccc2)c1 + hydrogen atom, [H]", "enthalpy_of_homolysis_ev": 4.888}
{"bond": "C-H", "radicals_formed": "O=[N+]([O-])c1cccc(OCc2[c]cccc2)c1 + hydrogen atom, [H]", "enthalpy_of_homolysis_ev": 4.892}
{"bond": "C-H", "radicals_formed": "O=[N+]([O-])c1cccc(OCc2cc[c]cc2)c1 + hydrogen atom, [H]", "enthalpy_of_homolysis_ev": 4.902}
{"bond": "C-H", "radicals_formed": "O=[N+]([O-])c1c[c]cc(OCc2ccccc2)c1 + hydrogen atom, [H]", "enthalpy_of_homolysis_ev": 4.916}
{"bond": "C-H", "radicals_formed": "O=[N+]([O-])c1cc[c]c(OCc2ccccc2)c1 + hydrogen atom, [H]", "enthalpy_of_homolysis_ev": 4.924}
{"bond": "C-H", "radicals_formed": "O=[N+]([O-])c1[c]c(OCc2ccccc2)ccc1 + hydrogen atom, [H]", "enthalpy_of_homolysis_ev": 4.961}
{"bond": "C-H", "radicals_formed": "O=[N+]([O-])c1[c]ccc(OCc2ccccc2)c1 + hydrogen atom, [H]", "enthalpy_of_homolysis_ev": 5.046}